## Proton affinities of CSC(=NO)c1cc(OC2CCNC2)c(C(N)=O)cc1[N+](=O)[O-] (computed, isolated molecules, 298.15 K, ±3 kJ/mol)

ion formed,atom,proton affinity (kJ/mol)
CSC(=NO)c1cc(OC2CC[NH2+]C2)c(C(N)=O)cc1[N+](=O)[O-],N,992
CSC(=[NH+]O)c1cc(OC2CCNC2)c(C(N)=O)cc1[N+](=O)[O-],N,899
C[SH+]C(=NO)c1cc(OC2CCNC2)c(C(N)=O)cc1[N+](=O)[O-],S,839